Enthalpies of isomers of C11H10ClNO3 (calculated, isolated molecules, 298.15 K, ±0.3 kcal/mol):

isomer	ΔH relative to the lowest isomer listed (kcal/mol)
NC(=O)[C@H](O)/C=C/C(=O)c1ccc(Cl)cc1	3.6
NC(=O)[C@H](O)/C=C\C(=O)c1ccc(Cl)cc1	0.0